# Geometry, calculated (gas phase, Å, at the energy minimum)

## N#C[C@H]1S[C@H](Br)C[C@]1(F)CCO, C7H9BrFNOS

21
C7H9BrFNOS
C 0.692 2.564 -0.273
C -2.070 0.177 0.699
C -0.171 -2.275 0.501
H -1.297 0.083 -1.221
S -1.094 2.398 -0.520
H -0.454 -1.990 1.516
Br 1.423 3.916 -1.456
H 2.300 1.116 -0.155
H 1.765 -1.369 0.328
H 1.287 1.001 -1.610
C -1.065 0.577 -0.280
C 0.767 -1.244 -0.094
H 0.905 2.921 0.728
F 0.461 0.441 1.524
C 1.283 1.196 -0.537
H 0.337 -3.240 0.546
H -2.085 -2.533 0.203
H 0.837 -1.418 -1.169
N -2.878 -0.151 1.459
O -1.313 -2.369 -0.342
C 0.369 0.200 0.152

Rotational constants (GHz): 1.331, 0.314, 0.282

## N#C[C@H]1S[C@H](Br)C[C@@]1(F)CCO, C7H9BrFNOS

21
C7H9BrFNOS
C -0.307 0.356 -0.051
O 1.906 -0.662 -1.893
S -2.279 -1.475 0.136
H 1.179 1.829 0.258
H -1.030 1.631 1.540
H -0.498 -1.250 -1.491
H 2.491 -1.161 -1.317
N 1.154 -2.670 0.789
H 1.699 0.204 0.684
C -0.982 0.573 1.291
H 2.817 1.127 -1.362
C 0.379 -2.006 0.245
F -0.977 1.109 -1.007
C 1.150 0.784 -0.060
H -0.390 0.059 2.052
C 1.825 0.673 -1.418
C -2.367 -0.057 1.251
Br -3.747 1.222 0.706
H -2.699 -0.386 2.228
C -0.575 -1.118 -0.415
H 1.251 1.218 -2.164

Rotational constants (GHz): 1.177, 0.372, 0.319

## N#C[C@H]1S[C@@H](Br)C[C@]1(F)CCO, C7H9BrFNOS

21
C7H9BrFNOS
H 0.646 0.098 -2.483
C 0.127 -0.135 -0.401
C -2.178 -0.499 0.645
C 0.891 0.547 -1.523
C 0.782 0.349 0.909
F 0.349 -1.504 -0.494
C 0.638 -0.610 1.998
H -3.227 -0.556 0.351
H -1.831 -1.508 0.871
C 2.379 0.470 -1.223
H 2.940 1.257 -1.714
S 2.554 0.660 0.556
H -1.697 -0.351 -1.438
H 0.312 1.280 1.221
H -1.574 1.164 -0.543
N 0.506 -1.351 2.876
Br 3.194 -1.173 -1.916
H 0.603 1.600 -1.539
O -2.042 0.355 1.776
C -1.372 0.093 -0.495
H -2.000 -0.186 2.567

Rotational constants (GHz): 1.168, 0.374, 0.343

## CC(=O)C[C@H](O)/C=C/CN, C7H13NO2

23
C7H13NO2
H 1.387 -2.428 -2.774
H 0.388 0.004 4.904
O -0.819 -0.443 -3.287
C -0.482 0.918 0.748
H 1.122 -0.399 3.511
C 0.468 -0.115 -1.303
H 0.919 -0.903 -0.694
H 0.105 1.831 0.802
C -0.789 0.430 -0.630
H -1.528 -0.377 -0.570
C -0.528 0.772 3.240
H 1.213 0.682 -1.385
H -1.448 0.947 3.800
O -1.314 1.523 -1.365
H 1.113 -1.661 -4.354
C 0.220 -0.655 -2.693
N 0.218 -0.271 3.946
H -1.516 1.174 -2.240
C -0.871 0.302 1.863
H -0.000 1.729 3.171
H -1.458 -0.608 1.802
C 1.321 -1.477 -3.304
H 2.282 -0.976 -3.188

Rotational constants (GHz): 2.698, 0.513, 0.451

## O=C(CCO)Cc1ccc(Cl)cc1, C10H11ClO2

24
C10H11ClO2
C -0.361 -2.556 1.674
H 0.068 3.113 -2.507
H -0.138 0.897 -2.963
C -0.630 -1.192 1.637
H -1.108 -3.261 2.008
C 0.888 -3.008 1.275
H -1.864 1.204 -3.164
C -0.974 1.512 -2.619
H 2.833 -2.494 0.540
C 0.040 1.196 1.136
O -0.761 2.873 -2.931
H 0.803 1.770 1.658
H -2.005 1.921 -0.773
H -1.603 -0.835 1.950
C 0.334 -0.282 1.211
H 2.339 -0.067 0.474
C -1.183 1.293 -1.132
C 0.038 1.636 -0.315
Cl 1.232 -4.703 1.313
C 1.583 -0.763 0.814
O 0.995 2.210 -0.795
H -0.933 1.401 1.583
H -1.462 0.257 -0.920
C 1.867 -2.121 0.845

Rotational constants (GHz): 1.642, 0.280, 0.274

## CS/C(=C\C1CCC1)C1CC1, C10H16S

27
C10H16S
C 2.801 -0.034 1.028
H -0.828 -4.059 1.045
H -1.947 0.085 -0.626
C -1.223 0.881 -0.801
C 0.537 -0.773 -0.034
C -1.401 1.440 -2.238
C 2.224 -1.103 1.909
C -0.211 -3.171 1.163
H 0.878 1.253 -0.326
C -2.417 2.453 -1.670
H -0.490 1.940 -2.568
H -2.415 3.461 -2.077
H 3.853 -0.082 0.791
C 0.132 0.465 -0.360
H -2.426 2.210 0.592
H 1.427 -0.811 2.575
C -1.779 2.231 -0.283
S -0.540 -2.153 -0.289
H -3.430 2.056 -1.705
H 0.833 -3.466 1.216
H 2.405 0.963 1.138
C 1.913 -1.087 0.431
H -0.499 -2.654 2.075
H 2.879 -1.876 2.282
H -1.728 0.747 -3.010
H -0.965 2.936 -0.108
H 2.412 -1.853 -0.150

Rotational constants (GHz): 1.457, 0.556, 0.447